Computed conformers (gas phase, atoms numbered as in the SMILES, hydrogens last, machine-learned potential, ±0.4 kJ/mol)

**CC(C)(C)[C@H]1CN[C@](O)(C(N)=O)C1**

conformer,shape,relative energy (kJ/mol)
1,C1-C2-C5-C6 175°; N7-C8-O9-H27 -141°; N7-C8-C10-N11 -36°; C8-C10-N11-H28 177°; hydrogen bond O9-H···O12 2.01 Å,0.0
2,C1-C2-C5-C6 -58°; N7-C8-O9-H27 -29°; N7-C8-C10-N11 143°; C8-C10-N11-H28 179°; hydrogen bond N7-H···O12 2.22 Å,5.7

**CC(C)(C)[C@H]1CN[C@@](O)(C(N)=O)C1**

conformer,shape,relative energy (kJ/mol)
1,C1-C2-C5-C6 57°; N7-C8-O9-H27 144°; N7-C8-C10-N11 33°; C8-C10-N11-H28 -177°; hydrogen bond O9-H···O12 2.03 Å,0.0
2,C1-C2-C5-C6 -64°; N7-C8-O9-H27 19°; N7-C8-C10-N11 -146°; C8-C10-N11-H28 177°; hydrogen bond N7-H···O12 2.27 Å,2.5

**CC(C)(C)[C@H]1CN[C@H]2[C@H]1O[C@H]1CC[C@@]21/N=C\[C@H]1CCCCO1**

conformer,shape,relative energy (kJ/mol)
1,C1-C2-C5-C6 58°; C13-C14-N15-C16 62°; N15-C16-C17-C18 121°; C16 on C17 axial,0.0
2,C1-C2-C5-C6 -63°; C13-C14-N15-C16 59°; N15-C16-C17-C18 131°; C16 on C17 axial,0.0
3,C1-C2-C5-C6 -64°; C13-C14-N15-C16 -158°; N15-C16-C17-C18 138°; C16 on C17 axial,9.9